# Geometry (calculated, isolated molecules, Å, at the energy minimum)

12
C3H6N2S
S -0.46 1.46 -0.12
C 1.01 1.49 0.94
N 0.57 -0.64 -2.83
H 1.05 2.48 1.39
H 1.91 1.33 0.35
N 0.09 -0.43 -1.82
H -0.49 -1.52 1.03
H -2.08 -1.13 0.37
C -0.47 -0.19 -0.67
H -1.02 -2.25 -0.49
C -1.05 -1.34 0.11
H 0.93 0.74 1.73
SMILES: CSC(C)=[N+]=[N-]

10
C3H4N2O
C 0.89 -1.14 -0.53
O 0.86 -2.24 -1.02
H -1.03 -0.57 -1.24
H -1.23 -0.28 1.38
C -0.68 0.33 0.68
N -0.39 1.53 1.10
H 1.76 -0.81 0.08
C -0.22 -0.13 -0.66
H 0.17 0.73 -1.22
N -0.14 2.59 1.44
SMILES: [N-]=[N+]=CCC=O

21
C9H10N2
C 2.09 -1.20 0.74
H -1.51 2.11 -2.85
H -0.45 -1.70 -1.21
H -0.98 -0.71 2.27
H -1.10 1.63 1.39
C -1.30 1.48 -1.99
H -0.94 -0.28 -3.16
C 1.12 -0.77 1.80
C -0.74 -0.13 0.23
H 1.28 0.28 2.04
C -1.06 1.21 0.39
C -0.97 0.14 -2.17
C -0.36 -0.97 1.41
C -0.70 -0.66 -1.07
C -1.34 2.02 -0.71
H -1.60 3.06 -0.56
H 2.42 -2.21 0.59
N 2.49 -0.35 -0.15
H 1.33 -1.34 2.71
H -0.53 -2.03 1.19
N 2.84 0.42 -0.91
SMILES: [N-]=[N+]=CCCc1ccccc1

12
C3H3F3N2O
H -0.88 0.74 0.84
C -0.94 0.34 -0.17
O 0.18 0.85 -0.95
N -0.04 -2.38 1.66
F 1.20 1.96 0.68
C 1.31 1.03 -0.28
N -0.50 -1.81 0.80
F 1.73 -0.09 0.34
H -1.81 0.78 -0.66
H -1.44 -1.71 -0.98
F 2.25 1.42 -1.12
C -1.06 -1.13 -0.16
SMILES: [N-]=[N+]=CCOC(F)(F)F

10
C2H3N3O2
H 0.79 1.22 1.32
N -1.15 1.23 0.75
N -2.15 1.74 0.64
O 0.10 0.35 -1.87
C 0.20 -0.67 0.24
O 1.33 -1.42 -1.66
C -0.00 0.62 0.90
H 1.00 -1.24 0.70
N 0.59 -0.56 -1.23
H -0.71 -1.28 0.22
SMILES: [N-]=[N+]=CC[N+](=O)[O-]